# Computed vibrations (gas phase, harmonic)

## C=CC/C(=N/O)P(C)C, C6H12NOP

Frequencies (harmonic, cm-1): 60, 71, 123, 131, 175, 206, 214, 238, 266, 272, 312, 340, 392, 488, 538, 567, 588, 691, 704, 727, 839, 888, 916, 923, 931, 944, 975, 994, 1020, 1079, 1163, 1244, 1313, 1326, 1330, 1348, 1383, 1457, 1465, 1468, 1475, 1484, 1490, 1648, 1691, 3032, 3038, 3039, 3077, 3116, 3118, 3137, 3144, 3155, 3163, 3239, 3843
Zero-point energy: 455 kJ/mol
Entropy at 298.15 K (vibrations below 60 cm^-1 counted as 60): 438.0 J/(mol K)
Rotational constants (GHz): 1.706, 1.187, 0.850

## C[C@@H](c1cocn1)c1ccn[nH]1, C8H9N3O

Frequencies (harmonic, cm-1): 52, 65, 119, 178, 218, 242, 284, 347, 356, 501, 588, 620, 636, 669, 721, 727, 755, 788, 806, 866, 888, 931, 937, 970, 1003, 1044, 1063, 1093, 1095, 1109, 1137, 1160, 1232, 1248, 1257, 1295, 1335, 1341, 1352, 1382, 1416, 1451, 1497, 1507, 1511, 1562, 1606, 1639, 3015, 3046, 3123, 3134, 3251, 3274, 3284, 3307, 3630
Zero-point energy: 441 kJ/mol
Entropy at 298.15 K (vibrations below 60 cm^-1 counted as 60): 412.3 J/(mol K)
Rotational constants (GHz): 1.956, 0.660, 0.527

## CC(=O)c1ccc2c(F)c[nH]c2c1, C10H8FNO

Frequencies (harmonic, cm-1): 52, 81, 161, 178, 210, 241, 251, 286, 327, 409, 426, 462, 517, 550, 566, 600, 603, 654, 655, 766, 772, 788, 796, 823, 912, 916, 968, 990, 1046, 1071, 1094, 1106, 1170, 1231, 1264, 1293, 1327, 1367, 1389, 1396, 1454, 1479, 1488, 1489, 1540, 1609, 1629, 1673, 1740, 3047, 3118, 3166, 3199, 3201, 3214, 3281, 3699
Zero-point energy: 417 kJ/mol
Entropy at 298.15 K (vibrations below 60 cm^-1 counted as 60): 427.2 J/(mol K)
Rotational constants (GHz): 2.139, 0.462, 0.381

## C[Si](C)(C)c1ccc2c(c1)CC2, C11H16Si

Frequencies (harmonic, cm-1): 19, 70, 109, 156, 164, 172, 184, 186, 193, 198, 209, 274, 293, 353, 393, 430, 520, 578, 634, 675, 699, 701, 715, 717, 755, 768, 776, 803, 836, 862, 862, 864, 904, 916, 923, 969, 1044, 1074, 1096, 1125, 1182, 1193, 1212, 1226, 1237, 1280, 1287, 1289, 1294, 1328, 1432, 1458, 1459, 1461, 1468, 1470, 1471, 1478, 1486, 1505, 1623, 1638, 3026, 3026, 3027, 3063, 3068, 3107, 3108, 3110, 3111, 3112, 3113, 3114, 3126, 3146, 3172, 3188
Zero-point energy: 618 kJ/mol
Entropy at 298.15 K (vibrations below 60 cm^-1 counted as 60): 481.0 J/(mol K)
Rotational constants (GHz): 1.749, 0.457, 0.411

## CSC(=O)C(=O)C(C)(C)C, C7H12O2S

Frequencies (harmonic, cm-1): 30, 74, 122, 133, 141, 184, 234, 235, 244, 259, 284, 311, 351, 365, 396, 471, 492, 574, 664, 740, 782, 798, 886, 959, 962, 972, 980, 993, 1048, 1055, 1172, 1242, 1263, 1319, 1358, 1397, 1404, 1430, 1470, 1477, 1484, 1492, 1498, 1510, 1510, 1532, 1718, 1757, 3037, 3038, 3044, 3063, 3107, 3108, 3123, 3130, 3146, 3148, 3162, 3165
Zero-point energy: 473 kJ/mol
Entropy at 298.15 K (vibrations below 60 cm^-1 counted as 60): 452.8 J/(mol K)
Rotational constants (GHz): 2.270, 0.702, 0.610

## CN1C[C@@H](Cc2ccccc2)CC1=O, C12H15NO

Frequencies (harmonic, cm-1): 33, 47, 56, 106, 137, 160, 190, 198, 257, 303, 348, 410, 411, 477, 488, 554, 579, 629, 637, 667, 712, 765, 790, 829, 859, 865, 912, 929, 938, 988, 1006, 1019, 1020, 1050, 1058, 1084, 1108, 1115, 1147, 1155, 1173, 1184, 1199, 1208, 1233, 1258, 1274, 1302, 1323, 1330, 1338, 1362, 1370, 1398, 1442, 1465, 1476, 1487, 1493, 1505, 1520, 1533, 1543, 1632, 1654, 1769, 2979, 3022, 3031, 3039, 3048, 3078, 3083, 3089, 3131, 3150, 3166, 3169, 3186, 3195, 3208
Zero-point energy: 652 kJ/mol
Entropy at 298.15 K (vibrations below 60 cm^-1 counted as 60): 471.5 J/(mol K)
Rotational constants (GHz): 1.704, 0.331, 0.306